## Tautomeric equilibria, calculated (gas phase, 298.15 K, from a machine-learned potential, ±2 kJ/mol)

tautomer A: tautomer B; ΔH (A to B) (kJ/mol); ΔG (A to B) (kJ/mol)
COC(O)=CC(C)(C)Cc1ccccc1: COC(=O)CC(C)(C)Cc1ccccc1; -116.1; -115.4
OC(O)=CCBCc1ccccc1: O=C(O)CCBCc1ccccc1; -112.1; -106.9
N=C(O)C1CCN(c2ccccc2)CC1: NC(=O)C1CCN(c2ccccc2)CC1; -54.3; -56.1
NC(O)=C1CCN(c2ccccc2)CC1: NC(=O)C1CCN(c2ccccc2)CC1; -94.7; -94.8
NCN=C(O)C=CO: NCNC(=O)CC=O; -54.6; -57.4
NCNC(=O)C=CO: NCNC(=O)CC=O; 10.2; 6.6
NCNC(O)=CC=O: NCNC(=O)CC=O; -13.2; -17.2
NCN=C(O)CC=O: NCNC(=O)CC=O; -53.7; -54.5